**Calculated geometry and vibrations of N#CC/C=C\C(F)F, C5H5F2N (isolated molecules, Å, at the energy minimum)**

13
C5H5F2N
H 1.2637 -1.1925 -1.0140
F 0.1160 2.7718 -0.1958
H -0.7100 1.3946 0.9703
C 0.5797 -0.5043 -0.5348
H -1.2375 -1.0095 -1.5273
C 1.0633 0.6418 -0.0608
H 2.1150 0.8699 -0.1709
F 0.9691 2.1385 1.7110
C 0.2761 1.6998 0.6290
C -0.9932 -2.2769 0.0979
H -1.4998 -0.2566 0.0314
C -0.8573 -0.9490 -0.5064
N -1.0851 -3.3275 0.5703

Frequencies (harmonic, cm-1): 19, 34, 143, 200, 267, 353, 409, 479, 501, 574, 640, 766, 928, 944, 992, 1010, 1094, 1128, 1152, 1243, 1275, 1323, 1373, 1386, 1465, 1476, 1732, 2302, 3063, 3115, 3132, 3178, 3198
Zero-point energy: 244.6 kJ/mol
Entropy at 298.15 K (vibrations below 60 cm^-1 counted as 60): 376.1 J/(mol K)
Rotational constants (GHz): 4.912, 0.858, 0.821